# Computed enthalpies of isomers (isolated molecules, 298.15 K, machine-learned potential, ±0.8 kJ/mol)

## C18H27NO4

isomer: relative enthalpy (kJ/mol)
C#C[C@@H]1CN[C@H](C(C)C)O[C@@]1(CC(=O)C1CCCC1)C(=O)OC: 0.0
C#C[C@@H]1CN[C@@H](C(C)C)O[C@@]1(CC(=O)C1CCCC1)C(=O)OC: 13.4
C#C[C@@H]1CN[C@H](C(C)C)O[C@]1(CC(=O)C1CCCC1)C(=O)OC: 13.7
C#C[C@@H]1CN[C@@H](C(C)C)O[C@]1(CC(=O)C1CCCC1)C(=O)OC: 16.0

## C7H7FO

C#C[C@@H](C=C)O/C=C\F: 0.0
C#C[C@@H](C=C)O/C=C/F: 3.5

## C8H16BrP

CP(C)[C@@H]1CCC[C@H](Br)C1: 0.0
CP(C)[C@@H]1CCC[C@@H](Br)C1: 0.6